Bond lengths and angles, calculated (gas phase, atoms numbered as in the SMILES, hydrogens last)

CC(=O)O[C@@H](NO)N1CC[C@@H](N)[C@H]2C[C@@H](S(C)(=O)=O)OC[C@@H]21

| bond | length (Å) |
| --- | --- |
| C1-C2 | 1.499 |
| C2=O3 | 1.205 |
| C2-O4 | 1.347 |
| O4-C5 | 1.447 |
| C5-N6 | 1.448 |
| N6-O7 | 1.429 |
| C5-N8 | 1.425 |
| N8-C9 | 1.472 |
| C9-C10 | 1.516 |
| C10-C11 | 1.522 |
| C11-N12 | 1.465 |
| C11-C13 | 1.527 |
| C13-C14 | 1.525 |
| C14-C15 | 1.514 |
| C15-S16 | 1.801 |
| S16-C17 | 1.764 |
| S16=O18 | 1.431 |
| S16=O19 | 1.436 |
| C15-O20 | 1.402 |
| O20-C21 | 1.423 |
| C21-C22 | 1.528 |
| C22-N8 | 1.469 |
| C22-C13 | 1.533 |

| angle | value (degrees) |
| --- | --- |
| C1-C2-O3 | 125.2 |
| C1-C2-O4 | 110.6 |
| O3-C2-O4 | 124.2 |
| C2-O4-C5 | 117.2 |
| O4-C5-N6 | 104.2 |
| O4-C5-N8 | 113.7 |
| N6-C5-N8 | 107.9 |
| C5-N6-O7 | 107.2 |
| C5-N8-C9 | 112.0 |
| C5-N8-C22 | 116.2 |
| C9-N8-C22 | 111.3 |
| N8-C9-C10 | 110.3 |
| C9-C10-C11 | 111.2 |
| C10-C11-N12 | 109.4 |

CC(=O)O[C@@H]1[C@@H](C)C[C@@H]2CO[C@@H]3CCO[C@@]213

| bond | length (Å) |
| --- | --- |
| C1-C2 | 1.499 |
| C2=O3 | 1.206 |
| C2-O4 | 1.343 |
| O4-C5 | 1.429 |
| C5-C6 | 1.547 |
| C6-C7 | 1.520 |
| C6-C8 | 1.561 |
| C8-C9 | 1.521 |
| C9-C10 | 1.507 |
| C10-O11 | 1.438 |
| O11-C12 | 1.448 |
| C12-C13 | 1.514 |
| C13-C14 | 1.520 |
| C14-O15 | 1.431 |
| O15-C16 | 1.431 |
| C16-C5 | 1.521 |
| C16-C9 | 1.523 |
| C16-C12 | 1.519 |

| angle | value (degrees) |
| --- | --- |
| C1-C2-O3 | 125.5 |
| C1-C2-O4 | 110.9 |
| O3-C2-O4 | 123.6 |
| C2-O4-C5 | 116.0 |
| O4-C5-C6 | 108.2 |
| O4-C5-C16 | 116.1 |
| C6-C5-C16 | 102.9 |
| C5-C6-C7 | 112.0 |
| C5-C6-C8 | 105.7 |
| C7-C6-C8 | 113.7 |
| C6-C8-C9 | 102.8 |
| C8-C9-C10 | 128.5 |
| C8-C9-C16 | 102.9 |
| C10-C9-C16 | 100.5 |

CC(=O)O[C@@H]1CCC[C@@H]2CC[C@@H](C)C[C@@H]2C1

| bond | length (Å) |
| --- | --- |
| C1-C2 | 1.501 |
| C2=O3 | 1.206 |
| C2-O4 | 1.343 |
| O4-C5 | 1.450 |
| C5-C6 | 1.520 |
| C6-C7 | 1.526 |
| C7-C8 | 1.527 |
| C8-C9 | 1.536 |
| C9-C10 | 1.532 |
| C10-C11 | 1.524 |
| C11-C12 | 1.530 |
| C12-C13 | 1.526 |
| C12-C14 | 1.529 |
| C14-C15 | 1.532 |
| C15-C16 | 1.535 |
| C16-C5 | 1.524 |
| C15-C9 | 1.537 |

| angle | value (degrees) |
| --- | --- |
| C1-C2-O3 | 125.2 |
| C1-C2-O4 | 110.9 |
| O3-C2-O4 | 124.0 |
| C2-O4-C5 | 116.0 |
| O4-C5-C6 | 104.5 |
| O4-C5-C16 | 108.8 |
| C6-C5-C16 | 113.2 |
| C5-C6-C7 | 115.4 |
| C6-C7-C8 | 115.7 |
| C7-C8-C9 | 112.2 |
| C8-C9-C10 | 112.8 |
| C8-C9-C15 | 113.3 |
| C10-C9-C15 | 110.0 |
| C9-C10-C11 | 112.7 |

CC(=O)O[C@@H]1CCC[C@@H]2CC[C@H](C)C[C@@H]2C1

| bond | length (Å) |
| --- | --- |
| C1-C2 | 1.500 |
| C2=O3 | 1.206 |
| C2-O4 | 1.343 |
| O4-C5 | 1.450 |
| C5-C6 | 1.520 |
| C6-C7 | 1.526 |
| C7-C8 | 1.528 |
| C8-C9 | 1.536 |
| C9-C10 | 1.531 |
| C10-C11 | 1.522 |
| C11-C12 | 1.524 |
| C12-C13 | 1.521 |
| C12-C14 | 1.523 |
| C14-C15 | 1.530 |
| C15-C16 | 1.534 |
| C16-C5 | 1.524 |
| C15-C9 | 1.537 |

| angle | value (degrees) |
| --- | --- |
| C1-C2-O3 | 125.1 |
| C1-C2-O4 | 110.9 |
| O3-C2-O4 | 123.9 |
| C2-O4-C5 | 115.9 |
| O4-C5-C6 | 104.5 |
| O4-C5-C16 | 108.9 |
| C6-C5-C16 | 113.2 |
| C5-C6-C7 | 115.5 |
| C6-C7-C8 | 115.8 |
| C7-C8-C9 | 112.1 |
| C8-C9-C10 | 112.9 |
| C8-C9-C15 | 113.2 |
| C10-C9-C15 | 110.2 |
| C9-C10-C11 | 112.8 |